Vibrations (computed, gas phase, harmonic)

CC[C@H]1[C@H]2CCC[C@@H](C#Cc3ccc4nnccc4c3)[C@@H]12, C19H20N2:

Vibrational wavenumbers, cm⁻¹: 9, 26, 30, 72, 84, 107, 146, 166, 173, 184, 201, 242, 258, 294, 319, 350, 357, 391, 410, 432, 450, 473, 499, 514, 540, 563, 568, 581, 640, 656, 676, 694, 730, 772, 789, 790, 798, 812, 835, 859, 872, 896, 904, 905, 937, 960, 980, 988, 988, 996, 1008, 1028, 1042, 1047, 1072, 1093, 1101, 1112, 1124, 1139, 1152, 1170, 1171, 1186, 1204, 1230, 1231, 1277, 1279, 1291, 1299, 1308, 1313, 1331, 1336, 1348, 1354, 1377, 1383, 1388, 1395, 1410, 1412, 1432, 1470, 1490, 1491, 1494, 1501, 1505, 1510, 1513, 1516, 1591, 1615, 1667, 2290, 3018, 3024, 3026, 3033, 3033, 3050, 3082, 3087, 3091, 3100, 3113, 3121, 3133, 3152, 3165, 3187, 3188, 3199, 3211, 3215
Zero-point energy: 217.1 kcal/mol
Entropy at 298.15 K (vibrations below 60 cm^-1 counted as 60): 568.5 J/(mol K)
Rotational constants (GHz): 0.829, 0.126, 0.118

CC(C)(C)c1ccc(F)c(S)c1, C10H13FS:

Vibrational wavenumbers, cm⁻¹: 41, 93, 141, 162, 174, 226, 242, 266, 275, 290, 332, 338, 364, 374, 436, 451, 465, 513, 524, 615, 667, 723, 731, 830, 832, 898, 900, 940, 946, 956, 960, 965, 1049, 1055, 1101, 1137, 1168, 1243, 1247, 1268, 1298, 1310, 1323, 1398, 1401, 1425, 1431, 1488, 1490, 1495, 1509, 1514, 1526, 1540, 1630, 1645, 2732, 3029, 3029, 3034, 3104, 3105, 3110, 3112, 3115, 3117, 3192, 3201, 3212
Zero-point energy: 127.9 kcal/mol
Entropy at 298.15 K (vibrations below 60 cm^-1 counted as 60): 454.0 J/(mol K)
Rotational constants (GHz): 1.465, 0.494, 0.402

C1C[C@H]2C[C@H]3CCO[C@@H]3C[C@@H]2C1, C11H18O:

Vibrational wavenumbers, cm⁻¹: 65, 81, 130, 146, 238, 254, 308, 348, 360, 366, 494, 544, 563, 633, 644, 688, 773, 785, 825, 846, 902, 915, 928, 948, 968, 987, 1008, 1015, 1028, 1054, 1077, 1090, 1111, 1121, 1137, 1156, 1161, 1184, 1197, 1215, 1231, 1239, 1262, 1265, 1280, 1293, 1298, 1313, 1318, 1328, 1331, 1339, 1362, 1375, 1386, 1402, 1402, 1412, 1424, 1491, 1494, 1499, 1501, 1504, 1521, 1534, 2928, 2972, 2985, 3006, 3015, 3032, 3037, 3039, 3040, 3054, 3065, 3068, 3086, 3087, 3089, 3098, 3115, 3116
Zero-point energy: 172.9 kcal/mol
Entropy at 298.15 K (vibrations below 60 cm^-1 counted as 60): 417.1 J/(mol K)
Rotational constants (GHz): 2.315, 0.598, 0.498

c1nc(CCCc2cnns2)cs1, C8H9N3S2:

Vibrational wavenumbers, cm⁻¹: 25, 35, 53, 77, 99, 210, 224, 308, 335, 368, 444, 498, 519, 567, 595, 632, 649, 668, 712, 736, 749, 805, 834, 854, 862, 880, 894, 897, 945, 994, 1028, 1089, 1122, 1139, 1160, 1191, 1226, 1264, 1297, 1301, 1319, 1356, 1360, 1383, 1393, 1455, 1482, 1489, 1490, 1530, 1563, 3042, 3050, 3051, 3090, 3096, 3107, 3230, 3235, 3252
Zero-point energy: 103.3 kcal/mol
Entropy at 298.15 K (vibrations below 60 cm^-1 counted as 60): 458.2 J/(mol K)
Rotational constants (GHz): 1.340, 0.358, 0.307